**Geometry, computed (gas phase, Å, at the energy minimum)**

CC(=O)N[C@]12CCNC[C@@H]1CNCC2, C10H19N3O:

33
C10H19N3O
N -1.05 -0.16 0.25
H 0.38 0.51 2.44
H -1.46 0.14 -0.62
H -3.93 -1.23 1.33
C 0.42 2.26 1.16
H 2.15 -1.96 -1.85
H -0.44 -2.59 -0.67
C 0.70 -0.57 -2.10
C 0.41 -0.13 0.38
C -1.92 -0.54 1.23
H -0.67 2.34 1.14
C -3.38 -0.41 0.86
H -0.49 1.90 -1.39
H -3.76 0.53 1.27
H 2.08 0.38 -0.80
H 0.49 -1.96 1.53
H 1.18 -0.21 -3.01
H 0.76 2.95 1.94
C 1.00 0.38 -0.94
H 2.02 -1.49 0.77
O -1.56 -0.93 2.33
N 0.92 2.74 -0.13
H 1.91 0.78 1.60
H 1.06 -3.44 -0.42
H 1.07 2.18 -2.13
N 1.13 -1.94 -1.86
H -0.37 -0.60 -2.32
H -3.55 -0.42 -0.21
C 0.82 0.83 1.50
C 0.59 1.83 -1.22
C 0.93 -1.55 0.62
H 1.93 2.84 -0.07
C 0.64 -2.46 -0.58

Rotational constants (GHz): 0.793, 0.708, 0.496

CC(=O)N[C@@]12CCNC[C@@H]1COCO2, C9H16N2O3:

30
C9H16N2O3
C -1.29 0.63 1.98
H 3.40 0.02 -2.05
O -1.07 0.35 -0.99
H 0.20 1.71 -1.86
H 3.12 -1.35 -3.16
O -0.77 2.54 -0.25
H 3.56 -1.65 -1.47
H 0.13 -2.11 0.83
C 3.00 -0.99 -2.14
H -0.85 -2.14 -0.65
C -0.66 -1.60 0.27
H 0.14 2.83 1.52
H 1.93 0.23 -0.27
H -2.72 -1.07 0.56
C -0.02 0.70 1.14
H -2.11 1.11 1.42
C 1.53 -1.06 -1.78
C -0.13 -0.22 -0.09
C 0.21 2.14 0.68
O 0.74 -1.74 -2.40
H -1.56 1.99 -2.02
C -1.90 -1.52 1.14
C -0.77 1.67 -1.35
H -1.14 1.21 2.90
H 0.81 0.37 1.76
N 1.19 -0.30 -0.69
H -2.38 -0.77 2.97
H -2.20 -2.52 1.43
H 1.21 2.26 0.23
N -1.59 -0.75 2.34

Rotational constants (GHz): 1.025, 0.601, 0.476

CC(=O)N[C@@]12CCO[C@@H]1CCc1[nH]cnc12, C11H15N3O2:

31
C11H15N3O2
C -1.84 1.92 0.72
C -1.69 1.31 -0.62
H 3.74 -0.03 -1.55
H -2.04 2.99 0.66
H 0.09 -2.27 2.27
H 0.86 0.09 1.94
C 0.07 -0.40 -0.01
H 0.27 2.27 1.02
N 1.43 -0.27 -0.52
H -2.66 1.46 1.27
C -0.09 0.22 1.41
H -1.24 -2.08 -0.44
H 4.03 -1.74 -1.19
H -0.62 1.96 2.51
N -2.35 1.63 -1.79
C -0.38 -1.87 0.20
C -0.76 -1.93 1.68
H 4.59 -0.51 -0.06
C 3.79 -0.77 -0.75
C 2.51 -0.90 0.02
C -1.84 0.82 -2.77
H 1.52 0.09 -1.45
N -0.92 0.01 -2.31
O -1.09 -0.58 2.03
H -3.06 2.33 -1.90
C -0.53 1.67 1.47
H -2.18 0.88 -3.79
C -0.83 0.31 -0.96
O 2.44 -1.53 1.07
H -1.63 -2.54 1.89
H 0.42 -2.57 -0.04

Rotational constants (GHz): 0.818, 0.472, 0.383